Calculated electron affinities of radicals (gas phase, 298.15 K, machine-learned potential, ±0.019 eV):

{"radical": "[NH]C(=O)C=O", "anion": "[NH-]C(=O)C=O", "electron_affinity_ev": 3.389}
{"radical": "[S]c1coc(C2CC2)n1", "anion": "[S-]c1coc(C2CC2)n1", "electron_affinity_ev": 2.214}